Computed geometry and vibrations of CO[C@@H]1CCC=C[C@@H]1C#N, C8H11NO (isolated molecules, Å, at the energy minimum)

Harmonic vibrations (cm^-1): 68, 80, 125, 155, 200, 222, 277, 374, 380, 414, 454, 488, 551, 669, 708, 747, 827, 894, 912, 975, 987, 1004, 1045, 1069, 1088, 1130, 1163, 1173, 1187, 1231, 1235, 1266, 1301, 1336, 1341, 1379, 1385, 1408, 1424, 1482, 1484, 1503, 1504, 1519, 1705, 2292, 2973, 3004, 3023, 3050, 3068, 3069, 3076, 3108, 3148, 3166, 3193
Zero-point energy: 111.6 kcal/mol
Entropy at 298.15 K (vibrations below 60 cm^-1 counted as 60): 405.8 J/(mol K)
Rotational constants (GHz): 1.646, 1.292, 0.869

21
CO[C@@H]1CCC=C[C@@H]1C#N C8H11NO
C 0.0238 1.0148 1.0473
C 0.9969 -1.1846 1.7121
H 1.5377 -2.0163 -0.1660
H -1.0397 1.9381 -3.0634
C -0.4678 1.1628 -2.5635
C -1.3722 1.2101 1.4662
O -0.6946 1.3185 -1.1795
H 0.4999 1.9966 1.0631
N -2.4623 1.3319 1.8319
H -0.8018 0.1891 -2.9273
C 0.0927 0.4689 -0.3793
H 1.5196 -1.7904 2.4416
C 0.7237 0.0848 2.0119
H 0.5928 1.2863 -2.8023
H 0.1954 -2.8173 0.6081
H -0.4041 -1.3539 -1.4213
H -1.3534 -1.0436 0.0279
H 0.9935 0.4926 2.9763
C 0.6265 -1.8347 0.4122
C -0.3495 -0.9852 -0.3980
H 1.1430 0.5314 -0.6978